Computed enthalpies of homolysis (isolated molecules, 298.15 K, machine-learned potential, ±0.4 kcal/mol):

**SC1C=CCC1**

bond	radicals formed	enthalpy of homolysis (kcal/mol)
C-H	SC1[C]=CCC1 + hydrogen atom, [H]	115.1
C-H	SC1C=[C]CC1 + hydrogen atom, [H]	113.9
C-H	SC1[CH]CC=C1 + hydrogen atom, [H]	96.1
S-H	[S]C1C=CCC1 + hydrogen atom, [H]	87.1
C-H	SC1C=C[CH]C1 + hydrogen atom, [H]	84.5
C-H	S[C]1C=CCC1 + hydrogen atom, [H]	81.4
C-S	sulfanyl radical, [SH] + [CH]1C=CCC1	59.9

**CCCS(=O)(=O)NCF**

bond	radicals formed	enthalpy of homolysis (kcal/mol)
C-F	[CH2]NS(=O)(=O)CCC + fluorine atom, [F]	112.8
N-H	CCCS(=O)(=O)[N]CF + hydrogen atom, [H]	105.0
C-H	[CH2]CCS(=O)(=O)NCF + hydrogen atom, [H]	102.2
C-H	CCCS(=O)(=O)N[CH]F + hydrogen atom, [H]	100.7
C-H	CC[CH]S(=O)(=O)NCF + hydrogen atom, [H]	100.6
C-H	C[CH]CS(=O)(=O)NCF + hydrogen atom, [H]	97.5
C-N	CCCS([NH])(=O)=O + [CH2]F	95.1
C-C	ethyl radical, [CH2]C + [CH2]S(=O)(=O)NCF	92.4
C-C	methyl radical, [CH3] + [CH2]CS(=O)(=O)NCF	89.3
C-S	[CH2]CC + O=[S](=O)NCF	76.9
N-S	CCC[S](=O)=O + [NH]CF	75.2